## Reaction thermochemistry, computed (gas phase, 298.15 K, ±0.7 kcal/mol)

reaction: type | reaction enthalpy (kcal/mol) | ΔG (kcal/mol)
- CSCNC(=O)C(N)N + OO (hydrogen peroxide) = CS(=O)CNC(=O)C(N)N + O (water): oxidation of the sulfur atom with hydrogen peroxide | -52.8 | -51.1
- CSCNC(=O)C(N)N + ClCl (chlorine) = CSCNC(=O)C(N)(N)Cl + Cl (hydrogen chloride): chlorination of a saturated carbon | -33.6 | -32.8
- CSCNC(=O)C(N)N + C (methane) = CC(N)N + CSCNC=O: exchange of groups with methane | 10.7 | 8.1
- CSCNC(=O)C(N)N + O (water) = CSCN + NC(N)C(=O)O: hydrolysis of the C(=O)-N bond | 8.4 | 7.0
- CSCNC(=O)C(N)N + C (methane) = CSCNC(C)=O + NCN: exchange of groups with methane | 7.9 | 5.0
- CSCNC(=O)C(N)N + ClCl (chlorine) = CSC(Cl)NC(=O)C(N)N + Cl (hydrogen chloride): chlorination of a saturated carbon | -27.8 | -27.3
- CSCNC(=O)C(N)N(C)C + C (methane) = CC(N)N(C)C + CSCNC=O: exchange of groups with methane | 11.8 | 9.0
- CSCNC(=O)C(N)N(C)C + O (water) = CN(C)C(N)C(=O)O + CSCN: hydrolysis of the C(=O)-N bond | 10.5 | 8.5
- CSCNC(=O)C(N)N(C)C + C (methane) = CN(C)CN + CSCNC(C)=O: exchange of groups with methane | 7.8 | 4.0
- CSCNC(=O)C(N)N(C)C + OO (hydrogen peroxide) = CN(C)C(N)C(=O)NCS(C)=O + O (water): oxidation of the sulfur atom with hydrogen peroxide | -51.9 | -50.4
- CSCNC(=O)C(N)N(C)C + ClCl (chlorine) = CN(C)C(N)C(=O)NCSCCl + Cl (hydrogen chloride): chlorination of a saturated carbon | -24.4 | -23.4
- CSCNC(=O)C(N)N(C)C + ClCl (chlorine) = CSCNC(=O)C(N)(Cl)N(C)C + Cl (hydrogen chloride): chlorination of a saturated carbon | -31.9 | -30.8
- CSCNC(=O)C(N)NC(C)=O + ClCl (chlorine) = CSCNC(=O)C(N)NC(=O)CCl + Cl (hydrogen chloride): chlorination of a saturated carbon | -27.2 | -26.1
- CSCNC(=O)C(N)NC(C)=O + OO (hydrogen peroxide) = CC(=O)NC(N)C(=O)NCS(C)=O + O (water): oxidation of the sulfur atom with hydrogen peroxide | -53.2 | -51.4
- CSCNC(=O)C(N)NC(C)=O + C (methane) = CC (ethane) + CSCNC(=O)C(N)NC=O: exchange of groups with methane | 9.4 | 9.1
- CSCNC(=O)C(N)NC(C)=O + O (water) = CC(=O)NC(N)C(=O)O + CSCN: hydrolysis of the C(=O)-N bond | 7.8 | 6.4
- CSCNC(=O)C(N)NC(C)=O + O (water) = CC(=O)O (acetic acid) + CSCNC(=O)C(N)N: hydrolysis of the C(=O)-N bond | 5.9 | 4.1
- CSCNC(=O)C(N)NC(C)=O + ClCl (chlorine) = CC(=O)NC(N)C(=O)NCSCCl + Cl (hydrogen chloride): chlorination of a saturated carbon | -27.6 | -26.6